Computed conformers (gas phase, atoms numbered as in the SMILES, hydrogens last, machine-learned potential, ±0.004 eV)

CC(=O)C[C@@H]1CC[C@@H]1S

conformer: shape | relative energy (eV)
1: C1-C2-C4-C5 177°; C2-C4-C5-C6 172°; C7-C8-S9-H21 -178° | 0.000
2: C1-C2-C4-C5 -179°; C2-C4-C5-C6 -77°; C7-C8-S9-H21 -48° | 0.036
3: C1-C2-C4-C5 -163°; C2-C4-C5-C6 174°; C7-C8-S9-H21 75° | 0.040
4: C1-C2-C4-C5 41°; C2-C4-C5-C6 171°; C7-C8-S9-H21 -55° | 0.063
5: C1-C2-C4-C5 176°; C2-C4-C5-C6 -71°; C7-C8-S9-H21 69° | 0.068

CC(=O)C[C@@H]1CC[C@H]1S

1: C1-C2-C4-C5 89°; C2-C4-C5-C6 168°; C7-C8-S9-H21 -173° | 0.000
2: C1-C2-C4-C5 180°; C2-C4-C5-C6 54°; C7-C8-S9-H21 53° | 0.015
3: C1-C2-C4-C5 180°; C2-C4-C5-C6 -72°; C7-C8-S9-H21 -84° | 0.019
4: C1-C2-C4-C5 68°; C2-C4-C5-C6 164°; C7-C8-S9-H21 48° | 0.025
5: C1-C2-C4-C5 -178°; C2-C4-C5-C6 52°; C7-C8-S9-H21 -90° | 0.051

C=Cc1cccc(NC(=O)COC(C)=O)c1

1: C1-C2-C3-C4 -180°; C6-C7-N8-C9 -178°; C7-N8-C9-O10 -4°; N8-C9-C11-O12 -69°; C9-C11-O12-C13 89°; hydrogen bond N8-H···O15 2.00 Å | 0.000
2: C1-C2-C3-C4 179°; C6-C7-N8-C9 180°; C7-N8-C9-O10 0°; N8-C9-C11-O12 -3°; C9-C11-O12-C13 176° | 0.009
3: C1-C2-C3-C4 1°; C6-C7-N8-C9 -3°; C7-N8-C9-O10 4°; N8-C9-C11-O12 70°; C9-C11-O12-C13 -88°; hydrogen bond N8-H···O15 1.99 Å | 0.012
4: C1-C2-C3-C4 -10°; C6-C7-N8-C9 179°; C7-N8-C9-O10 4°; N8-C9-C11-O12 69°; C9-C11-O12-C13 -89°; hydrogen bond N8-H···O15 2.00 Å | 0.013
5: C1-C2-C3-C4 3°; C6-C7-N8-C9 2°; C7-N8-C9-O10 0°; N8-C9-C11-O12 0°; C9-C11-O12-C13 177° | 0.022

CCc1ccc(C2CCC2)[nH]1

1: C1-C2-C3-C4 -114°; C5-C6-C7-C8 131° | 0.000
2: C1-C2-C3-C4 -118°; C5-C6-C7-C8 -131° | 0.000
3: C1-C2-C3-C4 -1°; C5-C6-C7-C8 2° | 0.007
4: C1-C2-C3-C4 115°; C5-C6-C7-C8 -4° | 0.009

C=C[C@@H](OC/C=C/S)c1ccc(Cl)cc1

1: C1-C2-C3-O4 -2°; C2-C3-O4-C5 -176°; C3-O4-C5-C6 63°; O4-C5-C6-C7 -121°; C6-C7-S8-H24 -1° | 0.000
2: C1-C2-C3-O4 2°; C2-C3-O4-C5 -150°; C3-O4-C5-C6 -60°; O4-C5-C6-C7 122°; C6-C7-S8-H24 5° | 0.044
3: C1-C2-C3-O4 -132°; C2-C3-O4-C5 -165°; C3-O4-C5-C6 -178°; O4-C5-C6-C7 119°; C6-C7-S8-H24 1° | 0.053
4: C1-C2-C3-O4 1°; C2-C3-O4-C5 -163°; C3-O4-C5-C6 81°; O4-C5-C6-C7 8°; C6-C7-S8-H24 -171° | 0.055
5: C1-C2-C3-O4 2°; C2-C3-O4-C5 -168°; C3-O4-C5-C6 -174°; O4-C5-C6-C7 4°; C6-C7-S8-H24 -1° | 0.055

COC(=O)O[C@@H](Cc1ncccn1)C(C)C

1: C1-O2-C3-O4 -2°; O2-C3-O5-C6 -176°; C3-O5-C6-C7 74°; O5-C6-C7-C8 55°; C6-C7-C8-N9 89° | 0.000
2: C1-O2-C3-O4 -2°; O2-C3-O5-C6 -178°; C3-O5-C6-C7 94°; O5-C6-C7-C8 -68°; C6-C7-C8-N9 95° | 0.004
3: C1-O2-C3-O4 0°; O2-C3-O5-C6 -180°; C3-O5-C6-C7 83°; O5-C6-C7-C8 175°; C6-C7-C8-N9 -115° | 0.006
4: C1-O2-C3-O4 0°; O2-C3-O5-C6 180°; C3-O5-C6-C7 154°; O5-C6-C7-C8 -63°; C6-C7-C8-N9 -52° | 0.017
5: C1-O2-C3-O4 0°; O2-C3-O5-C6 179°; C3-O5-C6-C7 130°; O5-C6-C7-C8 180°; C6-C7-C8-N9 69° | 0.022